## Calculated conformers (isolated molecules, atoms numbered as in the SMILES, hydrogens last, from a machine-learned potential, ±0.004 eV)

### N#C[C@@H]1[C@@H](O)[C@H]1C#Cn1ncnn1

conformer	shape	relative energy (eV)
1	C3-C4-O5-H16 138°	0.000
2	C3-C4-O5-H16 -84°	0.041

18
N#C[C@@H]1[C@@H](O)[C@H]1C#Cn1ncnn1 conformer 1, 0.000 eV
N 3.96 -1.59 -2.40
C 2.89 -1.28 -2.11
C 1.57 -0.84 -1.74
C 1.07 0.49 -2.19
O -0.26 0.52 -2.55
C 1.45 0.31 -0.74
C 0.40 0.25 0.24
C -0.50 0.23 1.04
N -1.51 0.21 1.94
N -1.63 -0.69 2.91
C -2.74 -0.30 3.49
N -3.29 0.80 2.90
N -2.50 1.12 1.92
H 0.81 -1.61 -1.66
H 1.75 1.10 -2.78
H -0.66 1.32 -2.20
H 2.38 0.75 -0.42
H -3.18 -0.79 4.34

18
N#C[C@@H]1[C@@H](O)[C@H]1C#Cn1ncnn1 conformer 2, 0.041 eV
N 1.71 -4.23 1.63
C 1.41 -3.31 0.99
C 1.09 -2.16 0.20
C 2.16 -1.14 -0.11
O 2.11 -0.48 -1.32
C 1.10 -0.79 0.88
C 0.07 0.14 0.52
C -0.80 0.92 0.21
N -1.78 1.77 -0.16
N -1.85 3.04 0.24
C -2.95 3.43 -0.37
N -3.53 2.45 -1.10
N -2.79 1.40 -0.97
H 0.33 -2.29 -0.56
H 3.15 -1.34 0.30
H 2.53 -1.03 -1.99
H 1.39 -0.78 1.92
H -3.35 4.43 -0.28

### N#C[C@H]1[C@@H](B(O)O)CCC[C@@H]1O

conformer	shape	relative energy (eV)
1	C3-C4-B5-O6 -141°; C4-B5-O6-H15 -176°; C4-B5-O7-H16 -1°; C10-C11-O12-H24 56°; C2 on C3 axial; B5 on C4 equatorial; O12 on C11 axial	0.000
2	C3-C4-B5-O6 8°; C4-B5-O6-H15 -176°; C4-B5-O7-H16 -179°; C10-C11-O12-H24 174°; C2 on C3 equatorial; B5 on C4 axial; O12 on C11 equatorial	0.128
3	C3-C4-B5-O6 46°; C4-B5-O6-H15 -1°; C4-B5-O7-H16 3°; C10-C11-O12-H24 165°; C2 on C3 axial; B5 on C4 equatorial; O12 on C11 axial	0.133
4	C3-C4-B5-O6 125°; C4-B5-O6-H15 -178°; C4-B5-O7-H16 176°; C10-C11-O12-H24 -55°	0.433

### N#C[C@@H]1[C@@H]2S[C@@H]2C[C@H]1OC(F)(F)F

conformer	shape	relative energy (eV)
1	C7-C8-O9-C10 -87°; C8-O9-C10-F11 -61°	0.000
2	C7-C8-O9-C10 36°; C8-O9-C10-F11 168°	0.131
3	C7-C8-O9-C10 85°; C8-O9-C10-F11 74°	0.149
4	C7-C8-O9-C10 -100°; C8-O9-C10-F11 -63°	0.200
5	C7-C8-O9-C10 -72°; C8-O9-C10-F11 -160°	0.232

19
N#C[C@@H]1[C@@H]2S[C@@H]2C[C@H]1OC(F)(F)F conformer 1, 0.000 eV
N -1.37 0.99 -3.08
C -1.24 0.50 -2.04
C -1.09 -0.10 -0.72
C -1.99 0.50 0.35
S -1.54 2.15 0.93
C -1.23 0.51 1.63
C 0.14 -0.07 1.37
C 0.33 0.03 -0.14
O 1.10 -1.03 -0.70
C 2.43 -0.84 -0.71
F 2.79 0.22 -1.43
F 3.00 -1.91 -1.23
F 2.93 -0.66 0.52
H -1.32 -1.17 -0.80
H -3.05 0.28 0.32
H -1.73 0.30 2.56
H 0.15 -1.13 1.65
H 0.94 0.43 1.92
H 0.76 0.99 -0.43

19
N#C[C@@H]1[C@@H]2S[C@@H]2C[C@H]1OC(F)(F)F conformer 2, 0.131 eV
N -2.50 -2.58 -0.30
C -1.78 -1.68 -0.42
C -0.87 -0.55 -0.58
C 0.00 -0.63 -1.83
S 1.32 -1.86 -1.80
C 1.34 -0.08 -1.47
C 1.32 0.35 -0.02
C 0.15 -0.44 0.57
O -0.44 0.04 1.78
C -0.55 1.35 2.02
F -1.35 1.52 3.05
F -1.06 2.03 0.97
F 0.62 1.93 2.30
H -1.46 0.36 -0.64
H -0.45 -0.44 -2.79
H 1.89 0.52 -2.19
H 1.13 1.43 0.00
H 2.25 0.16 0.50
H 0.48 -1.43 0.83

19
N#C[C@@H]1[C@@H]2S[C@@H]2C[C@H]1OC(F)(F)F conformer 3, 0.149 eV
N -1.00 2.40 -2.24
C -0.63 1.47 -1.66
C -0.17 0.29 -0.94
C -0.94 -0.98 -1.28
S -2.63 -1.10 -0.65
C -1.06 -1.79 -0.04
C -0.40 -1.04 1.09
C -0.33 0.40 0.59
O 0.61 1.22 1.29
C 1.90 1.24 0.92
F 2.10 1.92 -0.21
F 2.60 1.82 1.88
F 2.41 0.01 0.71
H 0.88 0.11 -1.20
H -0.76 -1.44 -2.24
H -0.99 -2.87 -0.08
H -0.93 -1.11 2.04
H 0.61 -1.43 1.24
H -1.28 0.90 0.79

19
N#C[C@@H]1[C@@H]2S[C@@H]2C[C@H]1OC(F)(F)F conformer 4, 0.200 eV
N 1.34 2.50 -2.16
C 1.00 1.48 -1.74
C 0.61 0.19 -1.18
C -0.68 -0.39 -1.76
S -1.98 0.76 -2.24
C -1.76 -0.23 -0.74
C -1.18 0.50 0.47
C 0.33 0.30 0.34
O 0.69 -1.00 0.87
C 1.19 -1.00 2.11
F 2.35 -0.33 2.18
F 0.37 -0.42 3.00
F 1.40 -2.24 2.47
H 1.44 -0.51 -1.33
H -0.61 -1.29 -2.35
H -2.48 -1.02 -0.59
H -1.42 1.56 0.44
H -1.54 0.09 1.41
H 0.93 1.06 0.82

### N#C[C@@H]1[C@@H](CC[C@]2(C=O)OCCCS2)CS[C@@H](F)OC[C@H]1S

conformer	shape	relative energy (eV)
1	C3-C4-C5-C6 -128°; C4-C5-C6-C7 -64°; C5-C6-C7-C8 79°; C6-C7-C8-O9 -132°; C20-C21-S22-H42 -52°; C6 on C7 equatorial; C8 on C7 axial	0.000
2	C3-C4-C5-C6 -178°; C4-C5-C6-C7 173°; C5-C6-C7-C8 65°; C6-C7-C8-O9 -135°; C20-C21-S22-H42 -58°; C6 on C7 equatorial; C8 on C7 axial	0.052
3	C3-C4-C5-C6 74°; C4-C5-C6-C7 -75°; C5-C6-C7-C8 100°; C6-C7-C8-O9 -130°; C20-C21-S22-H42 61°; C6 on C7 equatorial; C8 on C7 axial	0.065
4	C3-C4-C5-C6 -78°; C4-C5-C6-C7 -92°; C5-C6-C7-C8 59°; C6-C7-C8-O9 -109°; C20-C21-S22-H42 -45°	0.076
5	C3-C4-C5-C6 -172°; C4-C5-C6-C7 169°; C5-C6-C7-C8 63°; C6-C7-C8-O9 -122°; C20-C21-S22-H42 62°	0.085

### N#C[C@@H]1[C@@H](CC[C@]2(C=O)OCCCS2)CS[C@H](F)OC[C@@H]1S

conformer	shape	relative energy (eV)
1	C3-C4-C5-C6 -65°; C4-C5-C6-C7 -174°; C5-C6-C7-C8 66°; C6-C7-C8-O9 -134°; C20-C21-S22-H42 -68°; C6 on C7 equatorial; C8 on C7 axial	0.000
2	C3-C4-C5-C6 -74°; C4-C5-C6-C7 165°; C5-C6-C7-C8 -69°; C6-C7-C8-O9 106°; C20-C21-S22-H42 -68°; C6 on C7 equatorial; C8 on C7 axial	0.090
3	C3-C4-C5-C6 -175°; C4-C5-C6-C7 169°; C5-C6-C7-C8 178°; C6-C7-C8-O9 -133°; C20-C21-S22-H42 59°; C6 on C7 equatorial; C8 on C7 axial	0.092
4	C3-C4-C5-C6 -174°; C4-C5-C6-C7 173°; C5-C6-C7-C8 61°; C6-C7-C8-O9 -122°; C20-C21-S22-H42 164°	0.111
5	C3-C4-C5-C6 -157°; C4-C5-C6-C7 -173°; C5-C6-C7-C8 69°; C6-C7-C8-O9 12°; C20-C21-S22-H42 -66°; C6 on C7 equatorial; C8 on C7 axial	0.121

### N#C[C@@H]1[C@@H]2CC[C@H]2OC[C@H]1S

conformer	shape	relative energy (eV)
1	C9-C10-S11-H22 38°; C2 on C3 axial; C5 on C4 equatorial; C6 on C7 equatorial; S11 on C10 axial	0.000
2	C9-C10-S11-H22 -161°; C2 on C3 axial; C5 on C4 equatorial; C6 on C7 equatorial; S11 on C10 axial	0.051
3	C9-C10-S11-H22 -58°; C2 on C3 axial; C5 on C4 equatorial; C6 on C7 equatorial; S11 on C10 axial	0.097
4	C9-C10-S11-H22 61°	0.182
5	C9-C10-S11-H22 -69°	0.191